## Conformers, computed (gas phase, atoms numbered as in the SMILES, hydrogens last, ±0.1 kcal/mol)

### COC(N)(Cc1cccs1)OC

{"conformer": "1", "shape": "C1-O2-C3-N4 53°; O2-C3-N4-H16 -159°; O2-C3-C5-C6 -71°; C3-C5-C6-C7 71°; O2-C3-O11-C12 -57°", "relative_energy_kcal_per_mol": 0.00}
{"conformer": "2", "shape": "C1-O2-C3-N4 -173°; O2-C3-N4-H16 -78°; O2-C3-C5-C6 61°; C3-C5-C6-C7 -70°; O2-C3-O11-C12 -68°", "relative_energy_kcal_per_mol": 0.17}
{"conformer": "3", "shape": "C1-O2-C3-N4 63°; O2-C3-N4-H16 68°; O2-C3-C5-C6 -180°; C3-C5-C6-C7 -111°; O2-C3-O11-C12 56°", "relative_energy_kcal_per_mol": 0.68}
{"conformer": "4", "shape": "C1-O2-C3-N4 174°; O2-C3-N4-H16 44°; O2-C3-C5-C6 45°; C3-C5-C6-C7 35°; O2-C3-O11-C12 -58°", "relative_energy_kcal_per_mol": 0.98}
{"conformer": "5", "shape": "C1-O2-C3-N4 -69°; O2-C3-N4-H16 -168°; O2-C3-C5-C6 171°; C3-C5-C6-C7 -118°; O2-C3-O11-C12 -102°", "relative_energy_kcal_per_mol": 1.27}

### COC(O)(CCCl)OC

{"conformer": "1", "shape": "C1-O2-C3-O4 55°; O2-C3-O4-H13 -107°; O2-C3-C5-C6 -66°; C3-C5-C6-Cl7 -180°; O2-C3-O8-C9 -58°", "relative_energy_kcal_per_mol": 0.00}
{"conformer": "2", "shape": "C1-O2-C3-O4 58°; O2-C3-O4-H13 75°; O2-C3-C5-C6 -47°; C3-C5-C6-Cl7 -68°; O2-C3-O8-C9 170°", "relative_energy_kcal_per_mol": 0.58}
{"conformer": "3", "shape": "C1-O2-C3-O4 54°; O2-C3-O4-H13 -106°; O2-C3-C5-C6 -178°; C3-C5-C6-Cl7 -83°; O2-C3-O8-C9 -53°", "relative_energy_kcal_per_mol": 0.88}
{"conformer": "4", "shape": "C1-O2-C3-O4 -64°; O2-C3-O4-H13 -70°; O2-C3-C5-C6 170°; C3-C5-C6-Cl7 179°; O2-C3-O8-C9 -57°", "relative_energy_kcal_per_mol": 1.10}
{"conformer": "5", "shape": "C1-O2-C3-O4 54°; O2-C3-O4-H13 -105°; O2-C3-C5-C6 29°; C3-C5-C6-Cl7 176°; O2-C3-O8-C9 -61°", "relative_energy_kcal_per_mol": 2.32}

### COC(O)(CO)OC

{"conformer": "1", "shape": "C1-O2-C3-O4 59°; O2-C3-O4-H12 81°; O2-C3-C5-O6 -68°; C3-C5-O6-H15 65°; O2-C3-O7-C8 165°; hydrogen bond O4-H···O6 2.20 Å", "relative_energy_kcal_per_mol": 0.00}
{"conformer": "2", "shape": "C1-O2-C3-O4 57°; O2-C3-O4-H12 -114°; O2-C3-C5-O6 45°; C3-C5-O6-H15 -50°; O2-C3-O7-C8 -60°", "relative_energy_kcal_per_mol": 0.81}
{"conformer": "3", "shape": "C1-O2-C3-O4 -64°; O2-C3-O4-H12 -75°; O2-C3-C5-O6 64°; C3-C5-O6-H15 -64°; O2-C3-O7-C8 -110°; hydrogen bond O4-H···O6 2.24 Å", "relative_energy_kcal_per_mol": 1.18}
{"conformer": "4", "shape": "C1-O2-C3-O4 71°; O2-C3-O4-H12 39°; O2-C3-C5-O6 -55°; C3-C5-O6-H15 -48°; O2-C3-O7-C8 -56°", "relative_energy_kcal_per_mol": 2.20}
{"conformer": "5", "shape": "C1-O2-C3-O4 66°; O2-C3-O4-H12 -85°; O2-C3-C5-O6 -165°; C3-C5-O6-H15 51°; O2-C3-O7-C8 -168°", "relative_energy_kcal_per_mol": 3.15}